Calculated bond dissociation enthalpies (gas phase, 298.15 K, some bonds left out, machine-learned potential, ±0.6 kcal/mol):

**C[Si](C)(C)C(c1ccccc1)c1ccccc1**

bond	radicals formed	bond dissociation enthalpy (kcal/mol)
C-Si	C[Si](C)C + [CH](c1ccccc1)c1ccccc1	72.7
C-H	C[Si](C)(C)[C](c1ccccc1)c1ccccc1 + [H] (hydrogen atom)	85.4
C-C	C[Si](C)(C)[CH]c1ccccc1 + [c]1ccccc1 (phenyl radical)	89.1
C-Si	[CH3] (methyl radical) + C[Si](C)C(c1ccccc1)c1ccccc1	92.1
C-H	[CH2][Si](C)(C)C(c1ccccc1)c1ccccc1 + [H] (hydrogen atom)	101.2
C-H	C[Si](C)(C)C(c1[c]cccc1)c1ccccc1 + [H] (hydrogen atom)	110.5
C-H	C[Si](C)(C)C(c1c[c]ccc1)c1ccccc1 + [H] (hydrogen atom)	112.3
C-H	C[Si](C)(C)C(c1cc[c]cc1)c1ccccc1 + [H] (hydrogen atom)	113.0

**c1coc(C2CCN2)c1**

bond	radicals formed	bond dissociation enthalpy (kcal/mol)
C-H	c1coc([C]2CCN2)c1 + [H] (hydrogen atom)	81.7
C-H	[CH]1CC(c2ccco2)N1 + [H] (hydrogen atom)	94.5
N-H	c1coc(C2CC[N]2)c1 + [H] (hydrogen atom)	95.4
C-H	[CH]1CNC1c1ccco1 + [H] (hydrogen atom)	102.2
C-C	[c]1ccco1 + [CH]1CCN1	109.0
C-H	[c]1coc(C2CCN2)c1 + [H] (hydrogen atom)	119.5
C-H	[c]1ccc(C2CCN2)o1 + [H] (hydrogen atom)	119.6
C-H	[c]1ccoc1C1CCN1 + [H] (hydrogen atom)	120.3

**COCCOCc1ccc([N+](=O)[O-])cc1**

bond	radicals formed	bond dissociation enthalpy (kcal/mol)
C-O	COCC[O] + [CH2]c1ccc([N+](=O)[O-])cc1	72.7
C-H	COCCO[CH]c1ccc([N+](=O)[O-])cc1 + [H] (hydrogen atom)	82.2
C-O	[CH3] (methyl radical) + [O]CCOCc1ccc([N+](=O)[O-])cc1	83.7
C-C	[CH2]OC + [CH2]OCc1ccc([N+](=O)[O-])cc1	84.4
C-O	C[O] (methoxy radical) + [CH2]COCc1ccc([N+](=O)[O-])cc1	86.3
C-O	[CH2]COC + [O]Cc1ccc([N+](=O)[O-])cc1	86.8
C-H	CO[CH]COCc1ccc([N+](=O)[O-])cc1 + [H] (hydrogen atom)	95.1
C-H	COC[CH]OCc1ccc([N+](=O)[O-])cc1 + [H] (hydrogen atom)	95.2
C-H	[CH2]OCCOCc1ccc([N+](=O)[O-])cc1 + [H] (hydrogen atom)	97.2
C-C	[CH2]OCCOC + O=[N+]([O-])c1cc[c]cc1	101.0
C-H	COCCOCc1[c]cc([N+](=O)[O-])cc1 + [H] (hydrogen atom)	113.1
C-H	COCCOCc1c[c]c([N+](=O)[O-])cc1 + [H] (hydrogen atom)	115.3